# Computed geometry and vibrations (isolated molecules, Å, at the energy minimum)

## C[C@@H]([C@@H]1CCCOC1)[C@H](O)c1ccccc1O, C14H20O3

Harmonic vibrations (cm^-1): 9, 40, 58, 82, 115, 162, 184, 208, 227, 235, 253, 269, 300, 329, 352, 379, 399, 432, 438, 444, 463, 493, 519, 536, 563, 578, 617, 670, 755, 764, 776, 810, 859, 865, 872, 883, 912, 931, 950, 955, 979, 990, 1010, 1045, 1055, 1064, 1082, 1113, 1117, 1138, 1154, 1167, 1173, 1192, 1201, 1210, 1240, 1250, 1265, 1272, 1276, 1309, 1320, 1334, 1342, 1353, 1357, 1364, 1382, 1389, 1402, 1412, 1423, 1424, 1452, 1484, 1493, 1494, 1500, 1507, 1512, 1514, 1541, 1643, 1663, 2968, 2979, 3017, 3021, 3037, 3039, 3056, 3059, 3080, 3088, 3090, 3105, 3110, 3124, 3164, 3175, 3196, 3212, 3800, 3841
Zero-point energy: 846 kJ/mol
Entropy at 298.15 K (vibrations below 60 cm^-1 counted as 60): 526.9 J/(mol K)
Rotational constants (GHz): 1.201, 0.227, 0.218

37
C14H20O3
C -0.313 0.402 -1.600
C 0.100 0.434 -0.129
C -0.859 1.231 0.766
C -2.297 0.716 0.785
C -3.146 1.602 1.693
C -2.999 3.059 1.294
O -1.643 3.470 1.316
C -0.869 2.711 0.404
C 0.267 -1.006 0.392
O 0.485 -1.059 1.794
C 1.333 -1.767 -0.363
C 0.997 -2.762 -1.275
C 1.964 -3.462 -1.989
C 3.306 -3.171 -1.784
C 3.670 -2.188 -0.871
C 2.691 -1.495 -0.174
O 3.018 -0.519 0.738
H -1.239 -0.160 -1.737
H -0.471 1.404 -1.994
H 0.454 -0.075 -2.208
H 1.080 0.919 -0.059
H -0.475 1.165 1.787
H -2.713 0.741 -0.228
H -2.334 -0.318 1.128
H -2.818 1.486 2.728
H -4.198 1.315 1.644
H -3.408 3.211 0.285
H -3.526 3.717 1.980
H 0.138 3.125 0.438
H -1.268 2.857 -0.609
H -0.677 -1.533 0.237
H 1.366 -0.710 1.956
H -0.051 -2.989 -1.426
H 1.673 -4.228 -2.692
H 4.072 -3.709 -2.324
H 4.715 -1.958 -0.700
H 3.973 -0.455 0.798

## C[C@@H]([C@H]1CCCOC1)[C@H](O)c1ccccc1O, C14H20O3

Harmonic vibrations (cm^-1): 31, 62, 66, 105, 122, 183, 212, 241, 251, 258, 280, 294, 299, 320, 363, 392, 398, 435, 449, 468, 479, 530, 537, 566, 602, 639, 673, 727, 743, 769, 778, 822, 849, 868, 876, 886, 903, 936, 958, 970, 972, 993, 1016, 1032, 1036, 1062, 1068, 1097, 1129, 1135, 1141, 1162, 1170, 1193, 1205, 1210, 1243, 1255, 1265, 1282, 1304, 1311, 1316, 1333, 1343, 1354, 1371, 1383, 1391, 1394, 1405, 1408, 1411, 1424, 1431, 1484, 1494, 1501, 1507, 1512, 1513, 1521, 1531, 1634, 1668, 2972, 2988, 3007, 3010, 3018, 3024, 3035, 3045, 3069, 3086, 3105, 3116, 3125, 3130, 3168, 3188, 3204, 3213, 3662, 3820
Zero-point energy: 849 kJ/mol
Entropy at 298.15 K (vibrations below 60 cm^-1 counted as 60): 513.8 J/(mol K)
Rotational constants (GHz): 0.737, 0.341, 0.274

37
C14H20O3
C -1.355 1.471 0.990
C -1.293 -0.036 0.756
C -1.040 -0.415 -0.716
C -2.342 -0.430 -1.517
C -2.071 -0.814 -2.968
C -0.977 0.064 -3.547
O 0.199 0.011 -2.761
C -0.043 0.484 -1.447
C -0.327 -0.763 1.703
O -0.791 -0.492 3.039
C 1.138 -0.428 1.546
C 1.937 -1.238 0.737
C 3.269 -0.939 0.492
C 3.831 0.187 1.088
C 3.071 0.985 1.928
C 1.732 0.680 2.168
O 1.058 1.496 3.020
H -2.074 1.928 0.312
H -1.680 1.689 2.006
H -0.389 1.949 0.833
H -2.273 -0.447 1.019
H -0.626 -1.429 -0.748
H -3.054 -1.122 -1.063
H -2.797 0.566 -1.482
H -2.975 -0.720 -3.572
H -1.747 -1.855 -3.016
H -1.326 1.104 -3.611
H -0.691 -0.263 -4.545
H 0.924 0.513 -0.950
H -0.436 1.507 -1.500
H -0.444 -1.832 1.505
H -0.328 -1.087 3.634
H 1.492 -2.111 0.275
H 3.861 -1.575 -0.150
H 4.867 0.437 0.908
H 3.493 1.849 2.420
H 0.209 1.074 3.216

## CCO[C@@H]1CSC[C@@H]1CN(CN)c1ncccc1F, C13H20FN3OS

Harmonic vibrations (cm^-1): 28, 31, 45, 54, 66, 75, 110, 114, 145, 170, 187, 197, 212, 262, 284, 305, 313, 342, 349, 398, 412, 448, 466, 480, 524, 543, 548, 571, 596, 611, 656, 724, 740, 764, 776, 799, 824, 828, 850, 866, 877, 909, 911, 922, 942, 962, 978, 1002, 1014, 1059, 1071, 1083, 1103, 1110, 1125, 1143, 1149, 1179, 1188, 1191, 1203, 1221, 1244, 1246, 1260, 1275, 1299, 1313, 1316, 1324, 1345, 1366, 1379, 1389, 1395, 1405, 1410, 1422, 1442, 1486, 1487, 1492, 1498, 1499, 1507, 1512, 1524, 1532, 1610, 1653, 1662, 2991, 2996, 3039, 3040, 3048, 3062, 3065, 3070, 3100, 3125, 3128, 3132, 3134, 3139, 3148, 3178, 3206, 3223, 3522, 3617
Zero-point energy: 863 kJ/mol
Entropy at 298.15 K (vibrations below 60 cm^-1 counted as 60): 589.9 J/(mol K)
Rotational constants (GHz): 0.466, 0.257, 0.209

39
C13H20FN3OS
C 0.338 -3.424 2.153
C -0.715 -2.440 1.704
O -0.365 -1.971 0.411
C -1.139 -0.870 -0.028
C -2.586 -1.235 -0.345
S -2.582 -2.017 -1.991
C -0.886 -1.474 -2.371
C -0.543 -0.396 -1.347
C 0.958 -0.129 -1.301
N 1.374 0.832 -0.281
C 1.785 0.290 1.036
N 2.710 -0.804 0.975
C 0.751 2.065 -0.239
N 0.463 2.584 0.958
C -0.108 3.793 1.036
C -0.463 4.549 -0.064
C -0.170 4.028 -1.325
C 0.444 2.806 -1.400
F 0.779 2.329 -2.615
H 0.427 -4.234 1.431
H 1.305 -2.936 2.260
H 0.061 -3.851 3.116
H -1.696 -2.922 1.678
H -0.776 -1.591 2.395
H -1.113 -0.079 0.733
H -3.014 -1.919 0.383
H -3.192 -0.330 -0.367
H -0.207 -2.320 -2.278
H -0.852 -1.094 -3.390
H -1.072 0.522 -1.621
H 1.291 0.203 -2.281
H 1.474 -1.061 -1.090
H 2.239 1.118 1.570
H 0.918 -0.029 1.617
H 2.276 -1.641 0.615
H 3.516 -0.580 0.409
H -0.298 4.153 2.038
H -0.941 5.509 0.051
H -0.390 4.563 -2.238

## C#C[C@@]1(CC)C[C@@H]1/C(O)=C(/C(=O)O)c1cc[nH]n1, C13H14N2O3

Harmonic vibrations (cm^-1): 34, 52, 70, 86, 91, 110, 135, 147, 172, 188, 221, 240, 249, 318, 341, 372, 409, 414, 429, 444, 476, 489, 533, 549, 620, 651, 653, 660, 680, 715, 729, 764, 785, 796, 812, 824, 867, 888, 910, 929, 937, 958, 987, 991, 1020, 1035, 1060, 1084, 1096, 1102, 1120, 1130, 1143, 1216, 1256, 1286, 1299, 1324, 1334, 1364, 1379, 1401, 1414, 1417, 1425, 1485, 1494, 1498, 1505, 1506, 1515, 1519, 1566, 1664, 1736, 2165, 3028, 3040, 3044, 3102, 3120, 3125, 3155, 3199, 3254, 3269, 3286, 3390, 3460, 3690
Zero-point energy: 667 kJ/mol
Entropy at 298.15 K (vibrations below 60 cm^-1 counted as 60): 544.6 J/(mol K)
Rotational constants (GHz): 0.582, 0.337, 0.238

32
C13H14N2O3
C 2.580 0.929 2.331
C 1.454 1.026 1.908
C 0.107 1.104 1.396
C -0.917 0.270 2.140
C -1.086 0.734 3.580
C -0.324 2.406 0.775
C 0.007 1.258 -0.129
C -1.060 0.560 -0.876
O -2.274 1.051 -0.676
C -0.821 -0.489 -1.730
C -1.966 -1.000 -2.510
O -3.116 -0.626 -2.302
O -1.748 -1.884 -3.470
C 0.507 -1.095 -1.868
C 1.574 -1.194 -0.939
C 2.545 -1.920 -1.586
N 2.058 -2.227 -2.804
N 0.827 -1.733 -3.001
H 3.568 0.862 2.714
H -1.868 0.338 1.614
H -0.605 -0.776 2.114
H -1.830 0.129 4.095
H -1.412 1.773 3.612
H -0.147 0.658 4.128
H -1.369 2.657 0.874
H 0.372 3.230 0.797
H 0.959 1.293 -0.635
H -2.886 0.489 -1.236
H -0.782 -2.031 -3.565
H 1.628 -0.813 0.063
H 3.524 -2.237 -1.274
H 2.501 -2.744 -3.540

## C#C[C@@]1(CC)C[C@@H]1/C(O)=C(\C(=O)O)c1cc[nH]n1, C13H14N2O3

Harmonic vibrations (cm^-1): 32, 38, 52, 63, 80, 93, 135, 160, 172, 196, 204, 240, 265, 308, 332, 347, 375, 391, 423, 441, 463, 480, 526, 570, 593, 613, 635, 650, 658, 678, 704, 720, 741, 786, 795, 811, 845, 854, 887, 896, 918, 947, 966, 991, 1020, 1034, 1059, 1080, 1085, 1102, 1114, 1119, 1137, 1203, 1232, 1261, 1284, 1301, 1326, 1352, 1377, 1383, 1402, 1416, 1424, 1469, 1491, 1498, 1503, 1504, 1513, 1527, 1565, 1653, 1765, 2168, 3042, 3045, 3097, 3120, 3124, 3156, 3224, 3237, 3255, 3273, 3319, 3463, 3694, 3770
Zero-point energy: 665 kJ/mol
Entropy at 298.15 K (vibrations below 60 cm^-1 counted as 60): 553.4 J/(mol K)
Rotational constants (GHz): 0.807, 0.278, 0.240

32
C13H14N2O3
C -4.391 0.663 -0.850
C -3.209 0.848 -1.008
C -1.797 1.066 -1.211
C -1.168 0.245 -2.319
C -1.280 -1.254 -2.076
C -1.268 2.448 -0.933
C -1.002 1.360 0.065
C 0.363 0.818 0.240
O 1.254 1.404 -0.560
C 0.730 -0.145 1.149
C -0.239 -0.848 2.001
O 0.036 -1.438 3.022
O -1.509 -0.838 1.537
C 2.138 -0.523 1.323
C 2.745 -1.380 2.275
C 4.081 -1.375 1.958
N 4.233 -0.564 0.891
N 3.067 -0.040 0.486
H -5.432 0.506 -0.711
H -0.122 0.536 -2.413
H -1.660 0.511 -3.256
H -0.775 -1.536 -1.153
H -2.323 -1.555 -1.991
H -0.830 -1.811 -2.897
H -0.438 2.772 -1.540
H -1.978 3.209 -0.647
H -1.607 1.366 0.955
H 2.143 1.001 -0.403
H -2.019 -1.331 2.192
H 2.261 -1.903 3.075
H 4.921 -1.876 2.406
H 5.073 -0.337 0.394